# Enthalpies of isomers of C11H20N2O2SSi, computed (gas phase, 298.15 K, ±0.03 eV)

{"isomer": "CC(C)(C)C[Si](C)(C)COC(=O)c1nncs1", "delta_h_relative_to_the_lowest_isomer_listed_ev": 0.000}
{"isomer": "C[Si](C)(C)c1nnc([C@H](O)C2CCOCC2)s1", "delta_h_relative_to_the_lowest_isomer_listed_ev": 0.040}